# Computed reaction energies (isolated molecules, 298.15 K, ±0.03 eV)

reaction	ΔH (eV)	Gibbs energy of reaction (eV)	log10 K
O=C(O)c1cc(B(O)O)no1 + CN -> CNC(=O)c1cc(B(O)O)no1 + O	-0.460	-0.441	7.5
O=C(O)c1cc(CCO)on1 + ClCl -> O=C(O)c1cc(CC(O)Cl)on1 + Cl	-1.436	-1.412	23.9